# Computed dissociation curves (gas phase, molecules kept rigid in the shapes that they have in contact, zero with the same shapes far apart, ±0.4 kJ/mol)

## NCC1=CC1 and Oc1ccccc1 (phenol), N···H

{"distance_angstrom": 1.45, "energy_kj_per_mol": -14.4}
{"distance_angstrom": 1.65, "energy_kj_per_mol": -36.6}
{"distance_angstrom": 1.85, "energy_kj_per_mol": -41.5}
{"distance_angstrom": 2.05, "energy_kj_per_mol": -38.9}
{"distance_angstrom": 2.25, "energy_kj_per_mol": -33.8}
{"distance_angstrom": 2.55, "energy_kj_per_mol": -25.7}
{"distance_angstrom": 2.85, "energy_kj_per_mol": -19.0}
{"distance_angstrom": 3.35, "energy_kj_per_mol": -11.4}
{"distance_angstrom": 3.85, "energy_kj_per_mol": -7.0}
{"distance_angstrom": 4.85, "energy_kj_per_mol": -3.0}
{"distance_angstrom": 5.85, "energy_kj_per_mol": -1.4}
{"distance_angstrom": 7.85, "energy_kj_per_mol": -0.5}

## ClC[C@@H]1CCN1 and CC(N)=O (acetamide), N···H

{"distance_angstrom": 1.64, "energy_kj_per_mol": -13.1}
{"distance_angstrom": 1.84, "energy_kj_per_mol": -28.9}
{"distance_angstrom": 2.04, "energy_kj_per_mol": -32.4}
{"distance_angstrom": 2.24, "energy_kj_per_mol": -30.5}
{"distance_angstrom": 2.44, "energy_kj_per_mol": -26.7}
{"distance_angstrom": 2.74, "energy_kj_per_mol": -20.5}
{"distance_angstrom": 3.04, "energy_kj_per_mol": -15.3}
{"distance_angstrom": 3.54, "energy_kj_per_mol": -9.5}
{"distance_angstrom": 4.04, "energy_kj_per_mol": -6.0}
{"distance_angstrom": 5.04, "energy_kj_per_mol": -2.9}
{"distance_angstrom": 6.04, "energy_kj_per_mol": -1.5}
{"distance_angstrom": 8.04, "energy_kj_per_mol": -0.6}